**Conformers (calculated, gas phase, atoms numbered as in the SMILES, hydrogens last, ±0.1 kcal/mol)**

COCC(O)(O)OC(F)(F)F

conformer	shape	ΔE (kcal/mol)
1	C1-O2-C3-C4 178°; O2-C3-C4-O5 -167°; C3-C4-O5-H17 171°; C3-C4-O6-H18 41°; C3-C4-O7-C8 -162°; hydrogen bond O6-H···O2 2.12 Å	0.00
2	C1-O2-C3-C4 -102°; O2-C3-C4-O5 -168°; C3-C4-O5-H17 167°; C3-C4-O6-H18 40°; C3-C4-O7-C8 -162°; hydrogen bond O6-H···O2 2.17 Å	0.05
3	C1-O2-C3-C4 -96°; O2-C3-C4-O5 -169°; C3-C4-O5-H17 167°; C3-C4-O6-H18 38°; C3-C4-O7-C8 87°; hydrogen bond O6-H···O2 2.14 Å	1.20
4	C1-O2-C3-C4 96°; O2-C3-C4-O5 -77°; C3-C4-O5-H17 167°; C3-C4-O6-H18 -37°; C3-C4-O7-C8 -163°; hydrogen bond O6-H···O2 2.13 Å	1.32
5	C1-O2-C3-C4 -178°; O2-C3-C4-O5 -47°; C3-C4-O5-H17 41°; C3-C4-O6-H18 -167°; C3-C4-O7-C8 165°; hydrogen bond O5-H···O2 2.10 Å	1.64

COCC(O)(O)SC

conformer	shape	ΔE (kcal/mol)
1	C1-O2-C3-C4 -90°; O2-C3-C4-O5 -43°; C3-C4-O5-H14 33°; C3-C4-O6-H15 -176°; C3-C4-S7-C8 78°; hydrogen bond O5-H···O2 2.08 Å	0.00
2	C1-O2-C3-C4 -179°; O2-C3-C4-O5 -45°; C3-C4-O5-H14 38°; C3-C4-O6-H15 -175°; C3-C4-S7-C8 79°; hydrogen bond O5-H···O2 2.08 Å	0.60
3	C1-O2-C3-C4 93°; O2-C3-C4-O5 -73°; C3-C4-O5-H14 172°; C3-C4-O6-H15 -37°; C3-C4-S7-C8 69°; hydrogen bond O6-H···O2 2.14 Å	0.71
4	C1-O2-C3-C4 -178°; O2-C3-C4-O5 -72°; C3-C4-O5-H14 172°; C3-C4-O6-H15 -40°; C3-C4-S7-C8 68°; hydrogen bond O6-H···O2 2.11 Å	1.30
5	C1-O2-C3-C4 175°; O2-C3-C4-O5 -51°; C3-C4-O5-H14 43°; C3-C4-O6-H15 -176°; C3-C4-S7-C8 57°; hydrogen bond O5-H···O2 2.16 Å	1.47

COCC(O)(O)c1ccc(C)cc1

conformer	shape	ΔE (kcal/mol)
1	C1-O2-C3-C4 94°; O2-C3-C4-O5 -72°; C3-C4-O5-H19 174°; C3-C4-O6-H20 -40°; C3-C4-C7-C8 83°; hydrogen bond O6-H···O2 2.13 Å	0.00
2	C1-O2-C3-C4 -175°; O2-C3-C4-O5 49°; C3-C4-O5-H19 -44°; C3-C4-O6-H20 174°; C3-C4-C7-C8 83°; hydrogen bond O5-H···O2 2.12 Å	0.54
3	C1-O2-C3-C4 -180°; O2-C3-C4-O5 60°; C3-C4-O5-H19 -44°; C3-C4-O6-H20 45°; C3-C4-C7-C8 91°; hydrogen bond O5-H···O2 2.21 Å; hydrogen bond O6-H···O2 2.26 Å	0.72
4	C1-O2-C3-C4 177°; O2-C3-C4-O5 -51°; C3-C4-O5-H19 31°; C3-C4-O6-H20 -173°; C3-C4-C7-C8 -106°; hydrogen bond O5-H···O2 2.08 Å	2.84
5	C1-O2-C3-C4 -79°; O2-C3-C4-O5 -36°; C3-C4-O5-H19 7°; C3-C4-O6-H20 -170°; C3-C4-C7-C8 61°; hydrogen bond O5-H···O2 2.07 Å	3.24

COCC(O)(O)c1ccc(F)cc1

conformer	shape	ΔE (kcal/mol)
1	C1-O2-C3-C4 -93°; O2-C3-C4-O5 73°; C3-C4-O5-H19 -172°; C3-C4-O6-H20 39°; C3-C4-C7-C8 96°; hydrogen bond O6-H···O2 2.12 Å	0.00
2	C1-O2-C3-C4 177°; O2-C3-C4-O5 72°; C3-C4-O5-H19 -172°; C3-C4-O6-H20 43°; C3-C4-C7-C8 93°; hydrogen bond O6-H···O2 2.10 Å	0.47
3	C1-O2-C3-C4 -180°; O2-C3-C4-O5 -61°; C3-C4-O5-H19 44°; C3-C4-O6-H20 -45°; C3-C4-C7-C8 88°; hydrogen bond O5-H···O2 2.23 Å; hydrogen bond O6-H···O2 2.24 Å	0.50
4	C1-O2-C3-C4 178°; O2-C3-C4-O5 -167°; C3-C4-O5-H19 -175°; C3-C4-O6-H20 30°; C3-C4-C7-C8 72°; hydrogen bond O6-H···O2 2.08 Å	2.76